Calculated reaction enthalpies from bond strengths (isolated molecules, 298.15 K, bond dissociation enthalpies in kcal/mol, ±0.5 kcal/mol)

O=[N+]([O-])c1cccc(CO)n1 + F (hydrogen fluoride) -> O=[N+]([O-])c1cc(F)cc(CO)n1 + [H][H] (hydrogen)
Broken: C-H in O=[N+]([O-])c1cccc(CO)n1 113.4, F-H in F (hydrogen fluoride) 136.3
Formed: C-F in O=[N+]([O-])c1cc(F)cc(CO)n1 126.1, H-H in [H][H] (hydrogen) 104.1
ΔH = 249.7 - 230.2 = 19.5 kcal/mol